**Calculated reaction enthalpies from bond strengths (isolated molecules, 298.15 K, bond dissociation enthalpies in kJ/mol, from a machine-learned potential, ±2 kJ/mol)**

CCC(=O)CCC(C)=O + S -> CC(=O)S + CCC(=O)CC; broken C-C in CCC(=O)CCC(C)=O 358.7, S-H in S 380.5; formed C-S in CC(=O)S 310.1, C-H in CCC(=O)CC 425.3; ΔH 739.2 - 735.4 = 3.8 kJ/mol